Calculated conformers (isolated molecules, atoms numbered as in the SMILES, hydrogens last, from a machine-learned potential, ±0.4 kJ/mol)

CS(=O)(=O)CO[SiH2]c1ccncc1:

| conformer | shape | ΔE (kJ/mol) |
| --- | --- | --- |
| 1 | C1-S2-C5-O6 -63°; S2-C5-O6-Si7 -77°; C5-O6-Si7-C8 -31°; O6-Si7-C8-C9 -86° | 0.00 |
| 2 | C1-S2-C5-O6 -57°; S2-C5-O6-Si7 -71°; C5-O6-Si7-C8 106°; O6-Si7-C8-C9 79° | 1.34 |
| 3 | C1-S2-C5-O6 -63°; S2-C5-O6-Si7 -72°; C5-O6-Si7-C8 -146°; O6-Si7-C8-C9 -145° | 5.18 |
| 4 | C1-S2-C5-O6 -63°; S2-C5-O6-Si7 -72°; C5-O6-Si7-C8 -141°; O6-Si7-C8-C9 139° | 7.80 |

CC(=O)[C@H]1CCC[C@H](F)[C@H](Br)[C@H]1CCCc1nncs1:

| conformer | shape | ΔE (kJ/mol) |
| --- | --- | --- |
| 1 | C1-C2-C4-C5 59°; C10-C12-C13-C14 -111°; C12-C13-C14-C15 -74°; C13-C14-C15-C16 71°; C14-C15-C16-N17 -112° | 0.00 |
| 2 | C1-C2-C4-C5 56°; C10-C12-C13-C14 -81°; C12-C13-C14-C15 171°; C13-C14-C15-C16 -68°; C14-C15-C16-N17 -12° | 4.12 |
| 3 | C1-C2-C4-C5 75°; C10-C12-C13-C14 -170°; C12-C13-C14-C15 176°; C13-C14-C15-C16 61°; C14-C15-C16-N17 -120° | 5.31 |
| 4 | C1-C2-C4-C5 59°; C10-C12-C13-C14 -86°; C12-C13-C14-C15 71°; C13-C14-C15-C16 63°; C14-C15-C16-N17 -96° | 5.56 |
| 5 | C1-C2-C4-C5 55°; C10-C12-C13-C14 -58°; C12-C13-C14-C15 -55°; C13-C14-C15-C16 -172°; C14-C15-C16-N17 -88° | 5.79 |

CC(=O)[C@H]1CCC[C@H](F)[C@@H](Br)[C@H]1CCCc1nncs1:

| conformer | shape | ΔE (kJ/mol) |
| --- | --- | --- |
| 1 | C1-C2-C4-C5 175°; C10-C12-C13-C14 -166°; C12-C13-C14-C15 -164°; C13-C14-C15-C16 70°; C14-C15-C16-N17 -89° | 0.00 |
| 2 | C1-C2-C4-C5 150°; C10-C12-C13-C14 -63°; C12-C13-C14-C15 179°; C13-C14-C15-C16 -68°; C14-C15-C16-N17 -14° | 1.70 |
| 3 | C1-C2-C4-C5 18°; C10-C12-C13-C14 -175°; C12-C13-C14-C15 69°; C13-C14-C15-C16 -166°; C14-C15-C16-N17 27° | 6.52 |
| 4 | C1-C2-C4-C5 30°; C10-C12-C13-C14 -163°; C12-C13-C14-C15 -93°; C13-C14-C15-C16 -61°; C14-C15-C16-N17 107° | 9.69 |
| 5 | C1-C2-C4-C5 177°; C10-C12-C13-C14 -74°; C12-C13-C14-C15 90°; C13-C14-C15-C16 59°; C14-C15-C16-N17 19° | 16.35 |

CC(=O)[C@H]1CCC[C@@H](F)[C@H](Br)[C@H]1CCCc1nncs1:

| conformer | shape | ΔE (kJ/mol) |
| --- | --- | --- |
| 1 | C1-C2-C4-C5 51°; C10-C12-C13-C14 -151°; C12-C13-C14-C15 60°; C13-C14-C15-C16 52°; C14-C15-C16-N17 -92° | 0.00 |
| 2 | C1-C2-C4-C5 144°; C10-C12-C13-C14 -63°; C12-C13-C14-C15 -172°; C13-C14-C15-C16 -178°; C14-C15-C16-N17 120° | 2.59 |
| 3 | C1-C2-C4-C5 172°; C10-C12-C13-C14 -167°; C12-C13-C14-C15 171°; C13-C14-C15-C16 -62°; C14-C15-C16-N17 117° | 2.96 |
| 4 | C1-C2-C4-C5 33°; C10-C12-C13-C14 -154°; C12-C13-C14-C15 -170°; C13-C14-C15-C16 62°; C14-C15-C16-N17 -125° | 5.53 |
| 5 | C1-C2-C4-C5 30°; C10-C12-C13-C14 -170°; C12-C13-C14-C15 168°; C13-C14-C15-C16 -66°; C14-C15-C16-N17 -49° | 7.08 |

COC(=O)C[P@](C)[C@H]1C[C@H](/C=N/O)O1:

| conformer | shape | ΔE (kJ/mol) |
| --- | --- | --- |
| 1 | C1-O2-C3-O4 -7°; O2-C3-C5-P6 -77°; C3-C5-P6-C7 63°; C5-P6-C8-C9 -55°; C9-C10-C11-N12 17° | 0.00 |
| 2 | C1-O2-C3-O4 6°; O2-C3-C5-P6 108°; C3-C5-P6-C7 49°; C5-P6-C8-C9 -58°; C9-C10-C11-N12 18° | 3.62 |
| 3 | C1-O2-C3-O4 -1°; O2-C3-C5-P6 -101°; C3-C5-P6-C7 -79°; C5-P6-C8-C9 -63°; C9-C10-C11-N12 18° | 7.67 |
| 4 | C1-O2-C3-O4 0°; O2-C3-C5-P6 72°; C3-C5-P6-C7 -90°; C5-P6-C8-C9 -62°; C9-C10-C11-N12 130° | 7.70 |

COC(=O)C[P@](C)[C@H]1C[C@@H](/C=N\O)O1:

| conformer | shape | ΔE (kJ/mol) |
| --- | --- | --- |
| 1 | C1-O2-C3-O4 -5°; O2-C3-C5-P6 -73°; C3-C5-P6-C7 61°; C5-P6-C8-C9 -58°; C9-C10-C11-N12 -80° | 0.00 |
| 2 | C1-O2-C3-O4 -1°; O2-C3-C5-P6 -97°; C3-C5-P6-C7 -78°; C5-P6-C8-C9 -63°; C9-C10-C11-N12 -68° | 1.47 |
| 3 | C1-O2-C3-O4 -2°; O2-C3-C5-P6 -166°; C3-C5-P6-C7 176°; C5-P6-C8-C9 -72°; C9-C10-C11-N12 -69° | 2.08 |
| 4 | C1-O2-C3-O4 0°; O2-C3-C5-P6 -88°; C3-C5-P6-C7 63°; C5-P6-C8-C9 75°; C9-C10-C11-N12 -69° | 4.79 |